A distorted molecule: computed positions (Å), displacements from the relaxed shape (Å), forces (eV/Å, ±0.009) and work on the way back, half of force times distance (eV); atoms in the order of the SMILES, hydrogens last

CC(=O)Cc1cc(-c2ccc(C#N)cc2)no1

Positions:
C1 -0.144 5.345 0.425
C2 -0.097 3.913 0.184
O3 0.642 3.472 -0.728
C4 -0.810 2.999 1.061
C5 -0.780 1.531 1.062
C6 -0.095 0.716 0.032
C7 -0.357 -0.487 0.496
C8 0.024 -1.789 -0.065
C9 -0.496 -3.061 0.510
C10 -0.141 -4.279 -0.047
C11 0.754 -4.262 -1.146
C12 1.176 -5.540 -1.665
N13 1.520 -6.626 -2.120
C14 1.277 -3.036 -1.715
C15 0.854 -1.890 -1.135
N16 -1.067 -0.516 1.610
O17 -1.217 0.838 1.951
H18 -1.227 5.730 0.402
H19 0.214 5.626 1.415
H20 0.376 5.964 -0.388
H21 -0.619 3.318 2.145
H22 -1.869 3.255 0.985
H23 0.484 1.091 -0.873
H24 -1.142 -3.000 1.372
H25 -0.525 -5.210 0.403
H26 1.966 -3.174 -2.477
H27 1.191 -0.932 -1.588

Displacements:
C1 0.013 -0.049 0.024
C2 -0.043 -0.001 0.038
O3 0.032 0.012 0.028
C4 0.042 -0.045 -0.038
C5 -0.085 -0.045 0.131
C6 0.005 -0.043 0.000
C7 0.024 0.062 -0.029
C8 0.009 0.054 -0.023
C9 -0.027 -0.027 0.001
C10 -0.048 -0.025 -0.024
C11 -0.022 0.036 -0.029
C12 0.011 0.023 0.006
N13 0.041 -0.043 0.000
C14 0.014 0.080 -0.043
C15 -0.029 0.006 -0.001
N16 0.021 -0.012 -0.020
O17 0.075 -0.004 0.057
H18 -0.026 0.024 0.007
H19 -0.030 -0.002 0.028
H20 -0.021 0.029 -0.030
H21 -0.030 -0.003 0.022
H22 0.038 -0.060 -0.003
H23 0.035 0.035 -0.033
H24 -0.001 -0.012 0.019
H25 -0.059 -0.034 0.003
H26 0.032 -0.016 0.040
H27 -0.076 0.051 -0.024

Forces:
C1 -1.690 3.195 -0.813
C2 3.511 -2.068 -3.249
O3 -1.502 0.800 1.466
C4 -2.191 0.583 3.968
C5 5.986 2.244 -8.458
C6 -0.102 5.946 -0.403
C7 -0.643 -4.425 0.846
C8 -1.785 -3.098 1.861
C9 0.819 2.198 -0.850
C10 0.219 0.610 0.012
C11 0.416 0.270 -0.298
C12 1.607 -4.834 -2.309
N13 -1.661 5.304 2.251
C14 -1.859 -3.849 2.208
C15 1.010 3.205 -1.472
N16 0.045 -0.543 1.017
O17 -3.000 -3.146 4.064
H18 1.312 -0.673 0.134
H19 0.177 -0.114 -0.046
H20 -0.462 -1.283 1.269
H21 -0.073 -0.179 -1.242
H22 -0.286 0.282 -0.076
H23 -1.143 -0.570 1.666
H24 -0.050 -0.019 -0.008
H25 0.385 0.536 -0.545
H26 1.048 0.391 -1.380
H27 -0.087 -0.759 0.387

Work:
C1 0.099
C2 0.136
O3 -0.001
C4 0.135
C5 0.859
C6 0.128
C7 0.157
C8 0.113
C9 0.041
C10 0.013
C11 -0.005
C12 0.054
N13 0.148
C14 0.214
C15 0.004
N16 0.006
O17 -0.010
H18 0.025
H19 0.003
H20 0.033
H21 0.012
H22 0.014
H23 0.057
H24 0.000
H25 0.021
H26 0.014
H27 0.021

Sum of the work: 2.293 eV. Energy above the relaxed shape: 2.278 eV